## Vibrations of O=S(=O)(Nc1nn[nH]n1)[C@@H]1CSC[C@H]2OCN[C@@H]12, C7H12N6O3S2, calculated (gas phase, harmonic)

Harmonic vibrations (cm^-1): 34, 47, 56, 99, 105, 124, 152, 192, 193, 229, 239, 280, 303, 332, 360, 370, 391, 452, 469, 506, 541, 563, 626, 678, 706, 729, 741, 746, 756, 785, 822, 855, 864, 895, 911, 964, 978, 986, 1010, 1033, 1036, 1072, 1076, 1110, 1132, 1139, 1148, 1153, 1169, 1202, 1207, 1226, 1240, 1254, 1265, 1275, 1290, 1322, 1325, 1338, 1345, 1388, 1401, 1409, 1422, 1469, 1490, 1498, 1508, 1517, 1535, 1566, 3037, 3044, 3057, 3058, 3066, 3074, 3125, 3133, 3145, 3425, 3453, 3652
Zero-point energy: 144.3 kcal/mol
Entropy at 298.15 K (vibrations below 60 cm^-1 counted as 60): 525.9 J/(mol K)
Rotational constants (GHz): 0.518, 0.276, 0.247